Relaxed molecules: calculated positions (Å); atoms in no particular order

19
C6H6F3NO3
C 0.388 -0.118 2.170
H 1.234 -2.048 0.562
F -1.879 0.006 -2.808
O 1.333 1.475 -0.913
C 0.094 1.114 -1.224
F -1.620 1.695 -4.113
O 0.001 -1.472 2.138
H 1.933 -2.220 2.186
O -0.233 1.473 -2.486
H 0.642 -3.322 1.650
H -1.519 0.059 -0.173
C -1.526 1.284 -2.870
H -0.375 0.403 2.745
C -0.529 0.472 -0.211
F -2.370 1.976 -2.116
H 1.355 0.011 2.665
C 0.475 0.470 0.796
N 1.581 1.045 0.401
C 1.013 -2.303 1.601

Bonds of each atom but hydrogen, with their lengths:
C1: O7 1.409, H13 1.088, H16 1.094, C17 1.497
F3: C12 1.327
O4: C5 1.327, N18 1.405
C5: O4 1.327, O9 1.352, C14 1.351
F6: C12 1.313
O7: C1 1.409, C19 1.415
O9: C5 1.352, C12 1.362
C12: F3 1.327, F6 1.313, O9 1.362, F15 1.327
C14: C5 1.351, H11 1.073, C17 1.422
F15: C12 1.327
C17: C1 1.497, C14 1.422, N18 1.308
N18: O4 1.405, C17 1.308
C19: H2 1.092, O7 1.415, H8 1.093, H10 1.086

Aromatic bonds: O4:C5, O4:N18, C5:C14, C14:C17, C17:N18

SMILES: COCc1cc(OC(F)(F)F)on1

Atoms in the order of the SMILES: C19, O7, C1, C17, C14, C5, O9, C12, F15, F3, F6, O4, N18

---

31
C13H13ClF3N
C 1.137 2.586 -1.147
C 0.355 0.651 0.074
C -0.939 0.901 -0.378
F -0.700 5.109 -1.709
C -1.204 -4.330 0.210
H 2.317 -0.387 3.195
C -0.159 2.824 -1.591
C -0.038 -2.266 -0.492
H -1.738 0.233 -0.089
H 2.395 1.310 0.027
H -0.240 -2.290 1.513
F -1.502 3.831 -3.241
C 1.306 -0.057 3.396
H 0.449 -1.667 -1.251
F 0.594 4.328 -3.237
C 0.379 -0.053 2.442
C -1.198 1.984 -1.207
H -2.201 2.170 -1.562
H -1.616 -5.231 -0.228
H 1.711 -0.739 0.944
H 1.942 3.235 -1.455
C 1.387 1.500 -0.318
H -0.632 0.278 2.650
C 0.645 -0.489 1.029
Cl -0.137 -4.897 1.572
H 1.080 0.271 4.401
C -0.442 4.020 -2.449
N -0.193 -1.646 0.736
C -0.475 -3.501 -0.780
H -1.997 -3.773 0.705
H -0.287 -3.906 -1.761

Bonds of each atom but hydrogen, with their lengths:
C1: C7 1.390, H21 1.079, C22 1.389
C2: C3 1.393, C22 1.393, C24 1.515
C3: C2 1.393, H9 1.081, C17 1.388
F4: C27 1.342
C5: H19 1.083, Cl25 1.821, C29 1.483, H30 1.088
C7: C1 1.390, C17 1.390, C27 1.499
C8: H14 1.083, N28 1.384, C29 1.341
F12: C27 1.337
C13: H6 1.082, C16 1.330, H26 1.081
F15: C27 1.338
C16: C13 1.330, H23 1.084, C24 1.502
C17: C3 1.388, C7 1.390, H18 1.080
C22: C1 1.389, C2 1.393, H10 1.082
C24: C2 1.515, C16 1.502, H20 1.098, N28 1.458
Cl25: C5 1.821
C27: F4 1.342, C7 1.499, F12 1.337, F15 1.338
N28: C8 1.384, H11 1.010, C24 1.458
C29: C5 1.483, C8 1.341, H31 1.078

Double bonds: C8=C29, C13=C16
Aromatic bonds: C1:C7, C1:C22, C2:C3, C2:C22, C3:C17, C7:C17

SMILES: C=C[C@@H](N/C=C\CCl)c1ccc(C(F)(F)F)cc1

Atoms in the order of the SMILES: C13, C16, C24, N28, C8, C29, C5, Cl25, C2, C22, C1, C7, C27, F12, F4, F15, C17, C3

---

30
C15H13FO
C -0.483 -2.281 0.268
C 0.133 3.284 -0.334
C -0.458 2.212 -0.996
H -0.037 -3.501 -2.886
C 1.610 -3.487 0.077
C -0.743 -2.553 -1.073
H -1.660 -2.198 -1.524
O -0.441 -0.438 2.973
H 2.529 -3.862 0.502
H 1.428 4.935 -0.797
C 0.426 3.147 1.027
C 1.316 -3.736 -1.252
H 0.915 -2.550 1.873
H -0.282 5.340 -0.780
H -1.872 -2.121 1.899
H 0.363 1.863 2.752
H -0.685 2.297 -2.050
F 2.191 -4.441 -1.989
C 0.702 -2.757 0.832
H 0.891 3.970 1.556
H 0.388 4.431 -2.133
C 0.154 -3.284 -1.846
C -0.468 0.905 1.034
C 0.435 4.567 -1.054
C -0.761 1.034 -0.321
H -2.282 -1.136 0.490
C 0.134 1.974 1.702
H -1.211 0.217 -0.866
C -0.768 -0.335 1.806
C -1.460 -1.493 1.109

Bonds of each atom but hydrogen, with their lengths:
C1: C6 1.393, C19 1.396, C30 1.511
C2: C3 1.392, C11 1.399, C24 1.502
C3: C2 1.392, H17 1.082, C25 1.391
C5: H9 1.080, C12 1.384, C19 1.388
C6: C1 1.393, H7 1.082, C22 1.392
O8: C29 1.216
C11: C2 1.399, H20 1.083, C27 1.384
C12: C5 1.384, F18 1.344, C22 1.381
F18: C12 1.344
C19: C1 1.396, C5 1.388, H13 1.083
C22: H4 1.079, C6 1.392, C12 1.381
C23: C25 1.392, C27 1.397, C29 1.491
C24: C2 1.502, H10 1.090, H14 1.089, H21 1.089
C25: C3 1.391, C23 1.392, H28 1.080
C27: C11 1.384, H16 1.080, C23 1.397
C29: O8 1.216, C23 1.491, C30 1.518
C30: C1 1.511, H15 1.090, H26 1.089, C29 1.518

Double bond: O8=C29
Aromatic bonds: C1:C6, C1:C19, C2:C3, C2:C11, C3:C25, C5:C12, C5:C19, C6:C22, C11:C27, C12:C22, C23:C25, C23:C27

SMILES: Cc1ccc(C(=O)Cc2ccc(F)cc2)cc1

Atoms in the order of the SMILES: C24, C2, C11, C27, C23, C29, O8, C30, C1, C6, C22, C12, F18, C5, C19, C25, C3

---

31
C12H15N2OP
H -0.812 2.411 -0.139
H 3.232 0.388 -3.517
H -2.400 -0.777 -0.366
C 0.942 -0.751 -0.771
C -0.992 1.954 0.825
P 1.092 -0.172 -2.530
H 0.252 -3.132 -0.202
C 1.094 -1.815 -3.346
C -1.584 0.023 2.137
C -0.979 2.896 4.419
H 1.849 -2.480 -2.921
C -0.641 -2.496 -0.105
C -1.463 -0.222 -0.359
C 2.893 0.176 -2.504
N -0.878 3.527 5.386
H 1.289 -1.692 -4.410
H -1.867 -1.021 2.186
H 3.090 1.057 -1.895
H 1.220 0.073 -0.106
H -0.591 3.756 1.932
C -1.463 0.769 3.299
H -1.419 0.415 -1.242
C -1.351 0.610 0.891
N -0.395 -1.208 -0.449
C -1.104 2.118 3.221
O -1.716 -2.929 0.265
H -1.649 0.321 4.263
C -0.868 2.712 1.982
H 0.112 -2.273 -3.239
H 3.467 -0.665 -2.111
H 1.640 -1.570 -0.590

Bonds of each atom but hydrogen, with their lengths:
C4: P6 1.858, H19 1.095, N24 1.449, H31 1.091
C5: H1 1.082, C23 1.393, C28 1.389
P6: C4 1.858, C8 1.834, C14 1.834
C8: P6 1.834, H11 1.092, H16 1.089, H29 1.089
C9: H17 1.083, C21 1.386, C23 1.397
C10: N15 1.159, C25 1.434
C12: H7 1.101, N24 1.356, O26 1.217
C13: H3 1.089, H22 1.090, C23 1.506, N24 1.456
C14: H2 1.089, P6 1.834, H18 1.089, H30 1.091
N15: C10 1.159
C21: C9 1.386, C25 1.398, H27 1.079
C23: C5 1.393, C9 1.397, C13 1.506
N24: C4 1.449, C12 1.356, C13 1.456
C25: C10 1.434, C21 1.398, C28 1.394
O26: C12 1.217
C28: C5 1.389, H20 1.081, C25 1.394

Double bond: C12=O26
Triple bond: C10#N15
Aromatic bonds: C5:C23, C5:C28, C9:C21, C9:C23, C21:C25, C25:C28

SMILES: CP(C)CN(C=O)Cc1ccc(C#N)cc1

Atoms in the order of the SMILES: C14, P6, C8, C4, N24, C12, O26, C13, C23, C9, C21, C25, C10, N15, C28, C5

---

20
C6H9F2NO2
N -0.266 -2.062 -0.412
C 0.375 0.724 0.396
H 0.709 -2.582 -2.262
H 0.547 -2.275 0.154
H -1.583 0.634 1.166
F 0.454 2.762 2.583
H -0.872 -2.869 -0.376
C -0.757 1.348 1.163
C -0.371 1.684 2.576
F -1.483 2.026 3.279
C 0.949 -0.488 -1.820
H 1.125 -0.172 -2.845
C 0.134 -1.779 -1.791
H 1.900 -0.630 -1.309
H -1.110 2.241 0.648
H 0.131 0.875 3.101
H -0.774 -1.633 -2.377
O 1.410 0.353 0.901
C 0.150 0.572 -1.113
O -0.669 1.274 -1.662

Bonds of each atom but hydrogen, with their lengths:
N1: H4 1.013, H7 1.010, C13 1.463
C2: C8 1.503, O18 1.210, C19 1.533
F6: C9 1.357
C8: C2 1.503, H5 1.092, C9 1.503, H15 1.090
C9: F6 1.357, C8 1.503, F10 1.359, H16 1.087
F10: C9 1.359
C11: H12 1.087, C13 1.527, H14 1.089, C19 1.504
C13: N1 1.463, H3 1.094, C11 1.527, H17 1.090
O18: C2 1.210
C19: C2 1.533, C11 1.504, O20 1.210
O20: C19 1.210

Double bonds: C2=O18, C19=O20

SMILES: NCCC(=O)C(=O)CC(F)F

Atoms in the order of the SMILES: N1, C13, C11, C19, O20, C2, O18, C8, C9, F10, F6

---

18
C6H7BO4
H -0.546 1.083 1.805
C 0.662 -0.576 1.105
O 0.182 -0.466 -1.804
C -0.327 2.456 -3.566
C -0.593 1.181 -0.273
C -0.194 0.679 -1.592
H -1.192 2.080 -0.260
O 1.312 -0.480 2.379
O -0.794 -2.411 0.018
H 1.947 0.239 2.356
H 1.395 -0.668 0.297
H -0.552 -1.884 -0.753
C -0.259 1.643 -2.678
H 0.135 -2.145 2.999
B -0.214 -1.927 1.135
C -0.205 0.619 0.885
H -0.382 3.160 -4.360
O -0.371 -2.580 2.308

Bonds of each atom but hydrogen, with their lengths:
C2: O8 1.433, H11 1.095, B15 1.610, C16 1.493
O3: C6 1.224
C4: C13 1.206, H17 1.063
C5: C6 1.467, H7 1.080, C16 1.344
C6: O3 1.224, C5 1.467, C13 1.454
O8: C2 1.433, H10 0.960
O9: H12 0.965, B15 1.348
C13: C4 1.206, C6 1.454
B15: C2 1.610, O9 1.348, O18 1.352
C16: H1 1.085, C2 1.493, C5 1.344
O18: H14 0.961, B15 1.352

Double bonds: O3=C6, C5=C16
Triple bond: C4#C13

SMILES: C#CC(=O)/C=C\[C@@H](O)B(O)O

Atoms in the order of the SMILES: C4, C13, C6, O3, C5, C16, C2, O8, B15, O18, O9